**Calculated vibrations (isolated molecules, harmonic)**

O=C(Nc1nnno1)N[C@@H]1CNCC[C@H]2CCCN[C@@H]21, C11H19N7O2:

Harmonic vibrations (cm^-1): 23, 39, 48, 65, 94, 109, 118, 142, 171, 203, 234, 260, 273, 305, 314, 344, 356, 369, 415, 430, 438, 463, 521, 532, 540, 594, 614, 635, 664, 679, 748, 763, 770, 786, 800, 826, 848, 865, 874, 883, 912, 926, 978, 983, 1003, 1007, 1016, 1040, 1046, 1052, 1091, 1122, 1132, 1139, 1143, 1151, 1165, 1177, 1194, 1228, 1246, 1250, 1253, 1262, 1292, 1309, 1313, 1316, 1328, 1340, 1360, 1371, 1378, 1382, 1392, 1399, 1406, 1416, 1436, 1453, 1479, 1489, 1491, 1495, 1499, 1504, 1521, 1527, 1530, 1557, 1643, 1780, 2983, 2990, 2997, 3009, 3020, 3025, 3033, 3041, 3042, 3064, 3069, 3076, 3089, 3094, 3095, 3472, 3479, 3561, 3638
Zero-point energy: 207.1 kcal/mol
Entropy at 298.15 K (vibrations below 60 cm^-1 counted as 60): 561.7 J/(mol K)
Rotational constants (GHz): 0.573, 0.204, 0.161

O=C(Nc1nnno1)N[C@@H]1CNCC[C@H]2CCCN[C@H]21, C11H19N7O2:

Harmonic vibrations (cm^-1): 16, 34, 44, 81, 89, 104, 132, 160, 183, 197, 218, 270, 297, 310, 330, 339, 368, 390, 410, 431, 451, 456, 514, 535, 552, 599, 617, 621, 640, 666, 687, 735, 754, 770, 778, 782, 840, 845, 873, 879, 910, 919, 947, 1000, 1008, 1014, 1017, 1031, 1041, 1068, 1080, 1099, 1118, 1125, 1142, 1152, 1175, 1179, 1200, 1209, 1226, 1258, 1272, 1282, 1296, 1308, 1319, 1328, 1338, 1341, 1354, 1374, 1380, 1386, 1394, 1410, 1411, 1414, 1424, 1458, 1484, 1486, 1493, 1496, 1505, 1514, 1517, 1526, 1530, 1604, 1641, 1789, 2978, 2998, 3013, 3020, 3025, 3027, 3033, 3037, 3057, 3067, 3070, 3083, 3083, 3090, 3096, 3509, 3532, 3562, 3634
Zero-point energy: 207.2 kcal/mol
Entropy at 298.15 K (vibrations below 60 cm^-1 counted as 60): 558.0 J/(mol K)
Rotational constants (GHz): 0.651, 0.186, 0.168

O=C(Nc1nnno1)c1[nH]cc2cnccc12, C9H6N6O2:

Harmonic vibrations (cm^-1): 31, 51, 104, 122, 122, 170, 220, 256, 275, 302, 396, 421, 429, 522, 549, 582, 599, 628, 636, 653, 667, 713, 723, 765, 772, 791, 802, 844, 875, 896, 912, 946, 995, 1006, 1025, 1041, 1048, 1132, 1164, 1188, 1223, 1253, 1302, 1317, 1354, 1382, 1417, 1442, 1459, 1471, 1533, 1538, 1567, 1575, 1638, 1667, 1724, 3158, 3189, 3236, 3266, 3365, 3586
Zero-point energy: 100.1 kcal/mol
Entropy at 298.15 K (vibrations below 60 cm^-1 counted as 60): 467.6 J/(mol K)
Rotational constants (GHz): 1.392, 0.257, 0.217

O=C(Nc1nnno1)c1c[nH]cn1, C5H4N6O2:

Harmonic vibrations (cm^-1): 48, 52, 94, 100, 197, 203, 324, 329, 355, 506, 574, 629, 640, 661, 675, 684, 763, 770, 772, 819, 857, 888, 949, 979, 1007, 1035, 1084, 1106, 1132, 1163, 1251, 1317, 1367, 1421, 1450, 1460, 1501, 1537, 1611, 1634, 1795, 3271, 3296, 3565, 3671
Zero-point energy: 70.8 kcal/mol
Entropy at 298.15 K (vibrations below 60 cm^-1 counted as 60): 424.2 J/(mol K)
Rotational constants (GHz): 3.008, 0.396, 0.350